Isomers, calculated (gas phase, 298.15 K, ±0.2 kcal/mol)

**C9H17ClO**

| isomer | relative enthalpy (kcal/mol) |
| --- | --- |
| CC[C@]1(C)CCC[C@H](Cl)CO1 | 0.0 |
| CC[C@]1(C)CCC[C@@H](Cl)CO1 | 0.5 |

**C6H7BrO4**

| isomer | relative enthalpy (kcal/mol) |
| --- | --- |
| COC(=O)[C@H]1C[C@@H](Br)C(=O)O1 | 0.0 |
| COC(=O)[C@H]1C[C@H](Br)C(=O)O1 | 0.2 |